# Calculated conformers (gas phase, atoms numbered as in the SMILES, hydrogens last, machine-learned potential, ±0.1 kcal/mol)

## C[C@H](c1ncon1)[C@@H](C[C@]12CCO[C@@H]1CC2)P(C)C

conformer: shape, ΔE (kcal/mol)
- 1: C1-C2-C3-N4 5°; C1-C2-C8-C9 -78°; C2-C8-C9-C10 -53°; C8-C9-C10-C11 -56°; C2-C8-P17-C18 164°, 0.00
- 2: C1-C2-C3-N4 -58°; C1-C2-C8-C9 62°; C2-C8-C9-C10 -69°; C8-C9-C10-C11 -50°; C2-C8-P17-C18 155°, 0.40
- 3: C1-C2-C3-N4 -69°; C1-C2-C8-C9 -161°; C2-C8-C9-C10 -56°; C8-C9-C10-C11 -63°; C2-C8-P17-C18 -173°, 0.91
- 4: C1-C2-C3-N4 82°; C1-C2-C8-C9 -161°; C2-C8-C9-C10 -68°; C8-C9-C10-C11 -65°; C2-C8-P17-C18 -79°, 1.61
- 5: C1-C2-C3-N4 88°; C1-C2-C8-C9 -161°; C2-C8-C9-C10 -59°; C8-C9-C10-C11 -67°; C2-C8-P17-C18 -173°, 1.67

## C[C@H](c1ncon1)[C@]1(C(F)F)CCSC[C@H]1N

- 1: C1-C2-C3-N4 162°; C1-C2-C8-C9 72°; C2-C8-C9-F10 -56°; C15-C16-N17-H31 -83°; C2 on C8 axial; C9 on C8 equatorial; N17 on C16 axial, 0.00
- 2: C1-C2-C3-N4 -52°; C1-C2-C8-C9 59°; C2-C8-C9-F10 166°; C15-C16-N17-H31 -81°, 0.16
- 3: C1-C2-C3-N4 148°; C1-C2-C8-C9 -34°; C2-C8-C9-F10 -174°; C15-C16-N17-H31 -150°; C2 on C8 equatorial; C9 on C8 axial; N17 on C16 equatorial, 0.85
- 4: C1-C2-C3-N4 -37°; C1-C2-C8-C9 -168°; C2-C8-C9-F10 62°; C15-C16-N17-H31 -56°; C2 on C8 equatorial; C9 on C8 axial; N17 on C16 equatorial, 0.97
- 5: C1-C2-C3-N4 -36°; C1-C2-C8-C9 75°; C2-C8-C9-F10 -50°; C15-C16-N17-H31 65°; C2 on C8 axial; C9 on C8 equatorial; N17 on C16 axial, 2.06